Computed enthalpies of homolysis (isolated molecules, 298.15 K, ±2 kJ/mol)

COC(=S)CC(F)(F)F:

bond	radicals formed	enthalpy of homolysis (kJ/mol)
C-O	[CH3] + [O]C(=S)CC(F)(F)F	269
C-C	[CH2]C(=S)OC + F[C](F)F	363
C-C	CO[C]=S + [CH2]C(F)(F)F	372
C-H	COC(=S)[CH]C(F)(F)F + [H]	389
C-O	C[O] + FC(F)(F)C[C]=S	398
C-H	[CH2]OC(=S)CC(F)(F)F + [H]	417
C-F	COC(=S)C[C](F)F + [F]	529

COC(=S)CC(F)F:

bond	radicals formed	enthalpy of homolysis (kJ/mol)
C-O	[CH3] + [O]C(=S)CC(F)F	269
C-C	[CH2]C(=S)OC + F[CH]F	351
C-C	CO[C]=S + [CH2]C(F)F	379
C-H	COC(=S)[CH]C(F)F + [H]	386
C-O	C[O] + FC(F)C[C]=S	401
C-H	[CH2]OC(=S)CC(F)F + [H]	417
C-H	COC(=S)C[C](F)F + [H]	429
C-F	COC(=S)C[CH]F + [F]	507

COC(=S)CC(N)=O:

bond	radicals formed	enthalpy of homolysis (kJ/mol)
C-O	[CH3] + NC(=O)CC([O])=S	261
C-C	[CH2]C(=S)OC + N[C]=O	319
C-C	CO[C]=S + [CH2]C(N)=O	360
C-H	COC(=S)[CH]C(N)=O + [H]	369
C-O	C[O] + NC(=O)C[C]=S	400
C-N	COC(=S)C[C]=O + [NH2]	417
C-H	[CH2]OC(=S)CC(N)=O + [H]	417
N-H	COC(=S)CC([NH])=O + [H]	476

COC(=S)CC1CCC1:

bond	radicals formed	enthalpy of homolysis (kJ/mol)
C-O	[CH3] + [O]C(=S)CC1CCC1	264
C-C	[CH2]C(=S)OC + [CH]1CCC1	336
C-H	COC(=S)[CH]C1CCC1 + [H]	366
C-C	CO[C]=S + [CH2]C1CCC1	374
C-O	C[O] + S=[C]CC1CCC1	401
C-H	COC(=S)C[C]1CCC1 + [H]	410
C-H	[CH2]OC(=S)CC1CCC1 + [H]	415
C-H	COC(=S)CC1C[CH]C1 + [H]	419
C-H	COC(=S)CC1[CH]CC1 + [H]	420